## Proton affinities, calculated (gas phase, 298.15 K, from a machine-learned potential, ±0.7 kcal/mol)

### CN(c1ccc2cnnnc2c1)C1CCCOCC1

ion formed: atom, proton affinity (kcal/mol)
CN(c1ccc2c[nH+]nnc2c1)C1CCCOCC1: N, 235.9
CN(c1ccc2cn[nH+]nc2c1)C1CCCOCC1: N, 234.5
CN(c1ccc2cnn[nH+]c2c1)C1CCCOCC1: N, 231.7
C[NH+](c1ccc2cnnnc2c1)C1CCCOCC1: N, 224.9

### CN(c1cccc(F)c1)C1Cc2ncc(F)cc2C1S(C)(=O)=O

C[NH+](c1cccc(F)c1)C1Cc2ncc(F)cc2C1S(C)(=O)=O: N, 223.0
CN(c1cccc(F)c1)C1Cc2[nH+]cc(F)cc2C1S(C)(=O)=O: N, 219.0

### CN(c1cccc2nccnc12)C1CCC2CCCC2CC1

C[NH+](c1cccc2nccnc12)C1CCC2CCCC2CC1: N, 237.8
CN(c1cccc2[nH+]ccnc12)C1CCC2CCCC2CC1: N, 228.3
CN(c1cccc2ncc[nH+]c12)C1CCC2CCCC2CC1: N, 227.3

### CN(c1ccccc1)C1CCCCC1C(N)=O

C[NH+](c1ccccc1)C1CCCCC1C(N)=O: N, 240.5